Electron affinities of radicals, computed (gas phase, 298.15 K, ±0.5 kcal/mol)

radical: anion | electron affinity (kcal/mol)
- CC(=O)[C]1CCC(=O)O1: CC(=O)[C-]1CCC(=O)O1 | 41.4
- CC(=O)C1C[CH]C(=O)O1: CC(=O)C1C[CH-]C(=O)O1 | 48.9
- [CH2]C(=O)C1CCC(=O)O1: [CH2-]C(=O)C1CCC(=O)O1 | 55.8
- C#Cc1cccc(C(=O)NC[O])c1: C#Cc1cccc(C(=O)NC[O-])c1 | 64.5
- C#Cc1cccc(C(=O)[N]CO)c1: C#Cc1cccc(C(=O)[N-]CO)c1 | 77.6
- [C]#Cc1cccc(C(=O)NCO)c1: [C-]#Cc1cccc(C(=O)NCO)c1 | 81.2